Calculated reaction enthalpies from bond strengths (gas phase, 298.15 K, bond dissociation enthalpies in kJ/mol, machine-learned potential, ±2 kJ/mol)

CCC(C)CSC + Cl -> CCCl + CCCSC: ΔH 28.2 kJ/mol
  broken: C-C in CCC(C)CSC 358.1, Cl-H in Cl 431.1
  formed: C-Cl in CCCl 354.2, C-H in CCCSC 406.8

NC(=O)C1CCC(Cl)CC1 + OO -> NC(=O)O + OC1CCC(Cl)CC1: ΔH -287.5 kJ/mol
  broken: C-C in NC(=O)C1CCC(Cl)CC1 361.6, O-O in OO 209.5
  formed: C-O in NC(=O)O 457.1, C-O in OC1CCC(Cl)CC1 401.5

CCOCN + F -> CCOCF + N: ΔH 3.8 kJ/mol
  broken: C-N in CCOCN 367.0, F-H in F 570.3
  formed: C-F in CCOCF 484.9, N-H in N 448.6

C=CCC=CC[N+](=O)[O-] + [H][H] -> C=CC[N+](=O)[O-] + C=CC: ΔH -32.2 kJ/mol
  broken: C-C in C=CCC=CC[N+](=O)[O-] 365.7, H-H in [H][H] 435.4
  formed: C-H in C=CC[N+](=O)[O-] 467.7, C-H in C=CC 365.6